Enthalpies of isomers, computed (gas phase, 298.15 K, ±1.1 kJ/mol)

C10H8N2O2:

isomer,ΔH relative to the lowest isomer listed (kJ/mol)
C/C(=C\c1ccc(C#N)cc1)[N+](=O)[O-],0.0
C/C(=C/c1ccc(C#N)cc1)[N+](=O)[O-],12.3

C5H12N2O:

isomer,ΔH relative to the lowest isomer listed (kJ/mol)
NC[C@H]1CNCOC1,0.0
CO[C@H]1CCNCN1,11.2

C12H12O4:

isomer,ΔH relative to the lowest isomer listed (kJ/mol)
O=C(O)C[C@H]1COC(=O)[C@@H]1c1ccccc1,0.0
O=C(O)C[C@H]1COC(=O)[C@H]1c1ccccc1,1.8

C14H14N2O2:

isomer,ΔH relative to the lowest isomer listed (kJ/mol)
C#CC[C@H](C=C)N/C=C\c1ccc([N+](=O)[O-])cc1,0.0
C#CC[C@H](C=C)N/C=C/c1ccc([N+](=O)[O-])cc1,1.9

C12H15N5O3:

isomer,ΔH relative to the lowest isomer listed (kJ/mol)
O=C(O[C@@H]1CC[C@@H](NO)CC1)c1cc2nn[nH]c2cn1,0.0
O=C(O[C@@H]1CC[C@H](NO)CC1)c1cc2nn[nH]c2cn1,3.7

C10H17F2NO2:

isomer,ΔH relative to the lowest isomer listed (kJ/mol)
C=C[C@H]1C[C@@](O)(C(F)F)CCN1CCO,0.0
C=C[C@H]1C[C@](O)(C(F)F)CCN1CCO,9.2

C9H13FO:

isomer,ΔH relative to the lowest isomer listed (kJ/mol)
C=C[C@H](OC/C=C\F)C1CC1,0.0
C=C[C@H](OC/C=C/F)C1CC1,2.7

C13H13F3O:

isomer,ΔH relative to the lowest isomer listed (kJ/mol)
FC(F)(F)[C@H]1CCC=C[C@@H]1Oc1ccccc1,0.0
FC(F)(F)[C@H]1CCC=C[C@H]1Oc1ccccc1,2.6